## Bonds broken and formed (calculated, gas phase, 298.15 K, bond dissociation enthalpies in kJ/mol, ±2 kJ/mol)

C#CC=CC=NCCl + S → SC=NCCl + C#CC=C; broken C-C in C#CC=CC=NCCl 453.0, S-H in S 380.5; formed C-S in SC=NCCl 327.8, C-H in C#CC=C 472.7; ΔH 833.5 - 800.5 = 33.0 kJ/mol